**Electron affinities of radicals (calculated, isolated molecules, 298.15 K, machine-learned potential, ±2 kJ/mol)**

radical	anion	electron affinity (kJ/mol)
[CH2]C(=O)c1nc(C=O)co1	[CH2-]C(=O)c1nc(C=O)co1	244